# Conformers, computed (gas phase, atoms numbered as in the SMILES, hydrogens last, ±0.4 kJ/mol)

## C=CCCC(=O)OCc1ccc(F)cc1

conformer: shape, energy above the lowest (kJ/mol)
1: C1-C2-C3-C4 110°; C2-C3-C4-C5 -63°; C3-C4-C5-O6 -64°; C4-C5-O7-C8 -174°; C5-O7-C8-C9 82°, 0.0
2: C1-C2-C3-C4 -117°; C2-C3-C4-C5 -60°; C3-C4-C5-O6 -62°; C4-C5-O7-C8 -171°; C5-O7-C8-C9 81°, 2.8
3: C1-C2-C3-C4 110°; C2-C3-C4-C5 -68°; C3-C4-C5-O6 -38°; C4-C5-O7-C8 177°; C5-O7-C8-C9 -83°, 3.2
4: C1-C2-C3-C4 118°; C2-C3-C4-C5 177°; C3-C4-C5-O6 -8°; C4-C5-O7-C8 177°; C5-O7-C8-C9 -84°, 3.3
5: C1-C2-C3-C4 -117°; C2-C3-C4-C5 -180°; C3-C4-C5-O6 -5°; C4-C5-O7-C8 176°; C5-O7-C8-C9 -84°, 3.5

## CS[C@H]1COCS1

1: C1-S2-C3-C4 -60°, 0.0
2: C1-S2-C3-C4 -64°, 2.3
3: C1-S2-C3-C4 177°, 4.1
4: C1-S2-C3-C4 -177°, 4.4
5: C1-S2-C3-C4 77°, 6.0

15
CS[C@H]1COCS1 conformer 1, 0.0 kJ/mol
C -1.4392 0.7525 -1.4409
S -0.3687 -0.5673 -2.0297
C 0.5259 -0.9992 -0.5208
C 1.3513 0.1338 0.0992
O 0.5292 0.8161 1.0246
C -0.0084 -0.1432 1.8899
S -0.5359 -1.5605 0.8483
H -2.1065 0.9886 -2.2662
H -2.0219 0.4001 -0.5921
H -0.8729 1.6364 -1.1626
H 1.1767 -1.8178 -0.8224
H 1.6755 0.8507 -0.6496
H 2.2214 -0.2910 0.6128
H 0.7387 -0.4856 2.6094
H -0.8651 0.2863 2.4000

15
CS[C@H]1COCS1 conformer 2, 2.3 kJ/mol
C 0.3314 0.0860 -2.2368
S -1.3341 -0.2705 -1.6558
C -1.1624 -0.0361 0.1232
C -0.2161 -1.0313 0.8005
O 0.1914 -0.4777 2.0336
C 0.6621 0.8150 1.7692
S -0.5551 1.6016 0.6451
H 0.6875 1.0078 -1.7805
H 0.2510 0.2259 -3.3119
H 1.0210 -0.7296 -2.0367
H -2.1750 -0.1573 0.5027
H -0.7124 -1.9755 1.0049
H 0.6536 -1.2081 0.1600
H 1.6391 0.7821 1.2812
H 0.7179 1.3676 2.7014

15
CS[C@H]1COCS1 conformer 3, 4.1 kJ/mol
C -0.1613 2.5829 -0.7951
S -0.4662 1.5302 0.6295
C 0.4986 0.0917 0.1317
C 0.4334 -0.9434 1.2763
O 0.3790 -2.2429 0.7298
C -0.5567 -2.2112 -0.3099
S -0.1002 -0.7842 -1.3489
H -0.6995 3.5120 -0.6262
H 0.9000 2.7990 -0.8999
H -0.5405 2.1076 -1.6976
H 1.5217 0.4040 -0.0669
H -0.4662 -0.7520 1.8720
H 1.3090 -0.8901 1.9160
H -1.5694 -2.0771 0.0772
H -0.4816 -3.1265 -0.8879

15
CS[C@H]1COCS1 conformer 4, 4.4 kJ/mol
C 2.6545 -0.1149 0.3569
S 1.3442 1.0921 0.1240
C -0.0646 0.0646 0.5991
C -1.3589 0.8558 0.4261
O -1.7225 0.7697 -0.9352
C -1.7353 -0.5791 -1.3021
S -0.3278 -1.4018 -0.4409
H 3.5865 0.3720 0.0815
H 2.7119 -0.4356 1.3952
H 2.4911 -0.9714 -0.2950
H 0.0605 -0.2659 1.6288
H -1.2340 1.9096 0.6635
H -2.1359 0.4200 1.0625
H -2.6582 -1.0697 -0.9865
H -1.6115 -0.6453 -2.3779

## CC[C@H]1SCNC[C@@]1(C=O)[C@@H](O)c1ccnnc1CCO

1: C1-C2-C3-S4 66°; C7-C8-C9-O10 5°; C7-C8-C11-O12 -72°; C8-C11-O12-H35 -164°; C8-C11-C13-C14 -67°; C2 on C3 axial; C9 on C8 axial; C11 on C8 equatorial; hydrogen bond N6-H···O10 2.24 Å; hydrogen bond O12-H···O21 2.30 Å, 0.0
2: C1-C2-C3-S4 68°; C7-C8-C9-O10 -32°; C7-C8-C11-O12 -162°; C8-C11-O12-H35 -166°; C8-C11-C13-C14 -53°; hydrogen bond O12-H···O21 2.00 Å, 5.4
3: C1-C2-C3-S4 58°; C7-C8-C9-O10 16°; C7-C8-C11-O12 -175°; C8-C11-O12-H35 -167°; C8-C11-C13-C14 -74°, 21.4
4: C1-C2-C3-S4 132°; C7-C8-C9-O10 -158°; C7-C8-C11-O12 -180°; C8-C11-O12-H35 -180°; C8-C11-C13-C14 -80°; C2 on C3 axial; C9 on C8 axial; C11 on C8 equatorial, 26.8
5: C1-C2-C3-S4 69°; C7-C8-C9-O10 -28°; C7-C8-C11-O12 -161°; C8-C11-O12-H35 -178°; C8-C11-C13-C14 -57°, 27.2

## OCC[C@H]1CC[C@H]2CCC[C@H](CCO)[C@]2(Br)C1

1: H18-O1-C2-C3 -174°; O1-C2-C3-C4 -55°; C2-C3-C4-C5 -178°; C10-C11-C12-C13 51°; C11-C12-C13-O14 54°, 0.0
2: H18-O1-C2-C3 -70°; O1-C2-C3-C4 63°; C2-C3-C4-C5 68°; C10-C11-C12-C13 60°; C11-C12-C13-O14 174°, 4.4
3: H18-O1-C2-C3 -62°; O1-C2-C3-C4 -66°; C2-C3-C4-C5 78°; C10-C11-C12-C13 87°; C11-C12-C13-O14 66°, 5.9
4: H18-O1-C2-C3 177°; O1-C2-C3-C4 175°; C2-C3-C4-C5 68°; C10-C11-C12-C13 58°; C11-C12-C13-O14 168°, 6.0
5: H18-O1-C2-C3 -165°; O1-C2-C3-C4 -60°; C2-C3-C4-C5 174°; C10-C11-C12-C13 162°; C11-C12-C13-O14 -160°, 9.5

## OCC[C@H]1CC[C@H]2CCC[C@@H](CCO)[C@@]2(Br)C1

1: H18-O1-C2-C3 62°; O1-C2-C3-C4 -87°; C2-C3-C4-C5 54°; C10-C11-C12-C13 -92°; C11-C12-C13-O14 61°; C3 on C4 equatorial; C8 on C7 axial; C11 on C15 equatorial; Br16 on C15 axial; C6 on C7 equatorial; C12 on C11 equatorial; Br16 on C15 equatorial; C17 on C15 axial, 0.0
2: H18-O1-C2-C3 -63°; O1-C2-C3-C4 61°; C2-C3-C4-C5 60°; C10-C11-C12-C13 -171°; C11-C12-C13-O14 168°; C3 on C4 equatorial; C8 on C7 axial; C11 on C15 equatorial; Br16 on C15 axial; C6 on C7 equatorial; C12 on C11 equatorial; Br16 on C15 equatorial; C17 on C15 axial, 5.3
3: H18-O1-C2-C3 -70°; O1-C2-C3-C4 64°; C2-C3-C4-C5 -83°; C10-C11-C12-C13 -93°; C11-C12-C13-O14 61°; C3 on C4 equatorial; C8 on C7 axial; C11 on C15 equatorial; Br16 on C15 axial; C6 on C7 equatorial; C12 on C11 equatorial; Br16 on C15 equatorial; C17 on C15 axial, 6.3
4: H18-O1-C2-C3 -178°; O1-C2-C3-C4 79°; C2-C3-C4-C5 175°; C10-C11-C12-C13 -171°; C11-C12-C13-O14 172°; C3 on C4 equatorial; C8 on C7 axial; C11 on C15 equatorial; Br16 on C15 axial; C6 on C7 equatorial; C12 on C11 equatorial; Br16 on C15 equatorial; C17 on C15 axial, 6.9
5: H18-O1-C2-C3 179°; O1-C2-C3-C4 176°; C2-C3-C4-C5 64°; C10-C11-C12-C13 37°; C11-C12-C13-O14 175°; C3 on C4 equatorial; C8 on C7 axial; C11 on C15 equatorial; Br16 on C15 axial; C6 on C7 equatorial; C12 on C11 equatorial; Br16 on C15 equatorial; C17 on C15 axial, 8.6

## OCC[C@H]1CC[C@@H]2CCC[C@H](CCO)[C@]2(Br)C1

1: H18-O1-C2-C3 -71°; O1-C2-C3-C4 67°; C2-C3-C4-C5 76°; C10-C11-C12-C13 80°; C11-C12-C13-O14 60°; C3 on C4 axial; C8 on C7 axial; C11 on C15 equatorial; Br16 on C15 axial; C6 on C7 equatorial; C12 on C11 equatorial; Br16 on C15 equatorial; C17 on C15 axial, 0.0
2: H18-O1-C2-C3 -63°; O1-C2-C3-C4 -52°; C2-C3-C4-C5 -176°; C10-C11-C12-C13 88°; C11-C12-C13-O14 -62°; C3 on C4 axial; C8 on C7 axial; C11 on C15 equatorial; Br16 on C15 axial; C6 on C7 equatorial; C12 on C11 equatorial; Br16 on C15 equatorial; C17 on C15 axial, 0.6
3: H18-O1-C2-C3 -57°; O1-C2-C3-C4 -175°; C2-C3-C4-C5 82°; C10-C11-C12-C13 78°; C11-C12-C13-O14 -179°; C3 on C4 axial; C8 on C7 axial; C11 on C15 equatorial; Br16 on C15 axial; C6 on C7 equatorial; C12 on C11 equatorial; Br16 on C15 equatorial; C17 on C15 axial, 2.5
4: H18-O1-C2-C3 56°; O1-C2-C3-C4 179°; C2-C3-C4-C5 80°; C10-C11-C12-C13 66°; C11-C12-C13-O14 55°; C3 on C4 axial; C8 on C7 axial; C11 on C15 equatorial; Br16 on C15 axial; C6 on C7 equatorial; C12 on C11 equatorial; Br16 on C15 equatorial; C17 on C15 axial, 3.9
5: H18-O1-C2-C3 55°; O1-C2-C3-C4 -173°; C2-C3-C4-C5 -180°; C10-C11-C12-C13 171°; C11-C12-C13-O14 -58°; C3 on C4 axial; C8 on C7 axial; C11 on C15 equatorial; Br16 on C15 axial; C6 on C7 equatorial; C12 on C11 equatorial; Br16 on C15 equatorial; C17 on C15 axial, 5.3